Calculated enthalpies of homolysis (gas phase, 298.15 K, machine-learned potential, ±2 kJ/mol)

Nc1ccc2c(C(=O)O)c[nH]c2c1

bond	radicals formed	enthalpy of homolysis (kJ/mol)
C-H	Nc1ccc2c(C(=O)O)[c][nH]c2c1 + hydrogen atom, [H]	503.8
C-C	Nc1ccc2[c]c[nH]c2c1 + O=[C]O	489.6
C-H	Nc1c[c]c2c(C(=O)O)c[nH]c2c1 + hydrogen atom, [H]	479.9
C-H	Nc1[c]c2[nH]cc(C(=O)O)c2cc1 + hydrogen atom, [H]	479.4
C-H	Nc1[c]cc2c(C(=O)O)c[nH]c2c1 + hydrogen atom, [H]	474.8
O-H	Nc1ccc2c(C([O])=O)c[nH]c2c1 + hydrogen atom, [H]	458.2
C-O	Nc1ccc2c([C]=O)c[nH]c2c1 + hydroxyl radical, [OH]	454.8
C-N	amino radical, [NH2] + O=C(O)c1c[nH]c2c[c]ccc12	433.5
N-H	Nc1ccc2c(c1)[N]C=C2C(=O)O + hydrogen atom, [H]	371.6
N-H	[NH]c1ccc2c(C(=O)O)c[nH]c2c1 + hydrogen atom, [H]	370.5

Nc1ccc2c(C(F)(F)F)c[nH]c2c1

bond	radicals formed	enthalpy of homolysis (kJ/mol)
C-F	Nc1ccc2c([C](F)F)c[nH]c2c1 + fluorine atom, [F]	505.9
C-H	Nc1ccc2c(C(F)(F)F)[c][nH]c2c1 + hydrogen atom, [H]	505.3
C-C	Nc1ccc2[c]c[nH]c2c1 + F[C](F)F	499.9
C-H	Nc1[c]c2[nH]cc(C(F)(F)F)c2cc1 + hydrogen atom, [H]	479.8
C-H	Nc1c[c]c2c(C(F)(F)F)c[nH]c2c1 + hydrogen atom, [H]	477.0
C-H	Nc1[c]cc2c(C(F)(F)F)c[nH]c2c1 + hydrogen atom, [H]	475.9
C-N	amino radical, [NH2] + FC(F)(F)c1c[nH]c2c[c]ccc12	434.2
N-H	Nc1ccc2c(c1)[N]C=C2C(F)(F)F + hydrogen atom, [H]	375.6
N-H	[NH]c1ccc2c(C(F)(F)F)c[nH]c2c1 + hydrogen atom, [H]	371.8

Nc1ccc2c(C3CC3)c[nH]c2c1

bond	radicals formed	enthalpy of homolysis (kJ/mol)
C-C	Nc1ccc2[c]c[nH]c2c1 + [CH]1CC1	498.8
C-H	Nc1ccc2c(C3CC3)[c][nH]c2c1 + hydrogen atom, [H]	498.6
C-H	Nc1[c]c2[nH]cc(C3CC3)c2cc1 + hydrogen atom, [H]	477.6
C-H	Nc1[c]cc2c(C3CC3)c[nH]c2c1 + hydrogen atom, [H]	474.7
C-H	Nc1c[c]c2c(C3CC3)c[nH]c2c1 + hydrogen atom, [H]	470.5
C-H	Nc1ccc2c(C3[CH]C3)c[nH]c2c1 + hydrogen atom, [H]	454.0
C-N	amino radical, [NH2] + [c]1ccc2c(C3CC3)c[nH]c2c1	431.1
C-H	Nc1ccc2c([C]3CC3)c[nH]c2c1 + hydrogen atom, [H]	405.4
N-H	[NH]c1ccc2c(C3CC3)c[nH]c2c1 + hydrogen atom, [H]	365.0
N-H	Nc1ccc2c(c1)[N]C=C2C1CC1 + hydrogen atom, [H]	354.9